# Computed conformers (isolated molecules, atoms numbered as in the SMILES, hydrogens last, from a machine-learned potential, ±0.1 kcal/mol)

## NS(=O)(=O)[C@@]1(S[C@H](F)CC[C@@H](O)c2cc(O)ccc2F)CO1

conformer: shape | ΔE (kcal/mol)
1: H23-N1-S2-O3 -44°; N1-S2-C5-S6 78°; S2-C5-S6-C7 -91°; C5-S6-C7-F8 -88°; S6-C7-C9-C10 -58°; hydrogen bond N1-H···O12 1.98 Å | 0.00
2: H23-N1-S2-O3 179°; N1-S2-C5-S6 -53°; S2-C5-S6-C7 -80°; C5-S6-C7-F8 -128°; S6-C7-C9-C10 53° | 5.99
3: H23-N1-S2-O3 178°; N1-S2-C5-S6 66°; S2-C5-S6-C7 103°; C5-S6-C7-F8 72°; S6-C7-C9-C10 179° | 6.32
4: H23-N1-S2-O3 48°; N1-S2-C5-S6 50°; S2-C5-S6-C7 40°; C5-S6-C7-F8 -84°; S6-C7-C9-C10 179° | 6.57
5: H23-N1-S2-O3 147°; N1-S2-C5-S6 180°; S2-C5-S6-C7 -82°; C5-S6-C7-F8 -91°; S6-C7-C9-C10 -68° | 6.95

## NS(=O)(=O)[C@@]1(S[C@H](F)CC[C@H](O)c2cc(O)ccc2F)CO1

1: H23-N1-S2-O3 -40°; N1-S2-C5-S6 165°; S2-C5-S6-C7 -148°; C5-S6-C7-F8 -82°; S6-C7-C9-C10 -64°; hydrogen bond O16-H···O4 1.96 Å | 0.00
2: H23-N1-S2-O3 -18°; N1-S2-C5-S6 -50°; S2-C5-S6-C7 -75°; C5-S6-C7-F8 -83°; S6-C7-C9-C10 -61°; hydrogen bond N1-H···O12 2.06 Å; hydrogen bond O12-H···O3 1.91 Å | 1.03
3: H23-N1-S2-O3 170°; N1-S2-C5-S6 -52°; S2-C5-S6-C7 -98°; C5-S6-C7-F8 -147°; S6-C7-C9-C10 48°; hydrogen bond O12-H···O3 2.16 Å | 4.05
4: H23-N1-S2-O3 -179°; N1-S2-C5-S6 66°; S2-C5-S6-C7 81°; C5-S6-C7-F8 20°; S6-C7-C9-C10 170°; hydrogen bond O12-H···O4 2.02 Å | 4.57

## NS(=O)(=O)[C@@]12C[C@H](C(F)F)CC[C@@H]1O2

1: H15-N1-S2-O3 -14°; N1-S2-C5-C6 65°; C6-C7-C8-F9 -63° | 0.00
2: H15-N1-S2-O3 12°; N1-S2-C5-C6 176°; C6-C7-C8-F9 57° | 0.75
3: H15-N1-S2-O3 -10°; N1-S2-C5-C6 70°; C6-C7-C8-F9 178° | 0.79
4: H15-N1-S2-O3 -174°; N1-S2-C5-C6 169°; C6-C7-C8-F9 175° | 1.29
5: H15-N1-S2-O3 7°; N1-S2-C5-C6 -64°; C6-C7-C8-F9 57° | 1.77

## NS(=O)(=O)[C@@]12C[C@@]13CCC[C@]3(CCO)CO2

1: H17-N1-S2-O3 178°; N1-S2-C5-C6 85°; C10-C11-C12-C13 164°; C11-C12-C13-O14 -81°; C12-C13-O14-H31 124°; hydrogen bond O14-H···O4 1.92 Å | 0.00
2: H17-N1-S2-O3 -58°; N1-S2-C5-C6 -168°; C10-C11-C12-C13 168°; C11-C12-C13-O14 -78°; C12-C13-O14-H31 -66°; hydrogen bond N1-H···O14 1.92 Å | 1.66
3: H17-N1-S2-O3 -110°; N1-S2-C5-C6 -158°; C10-C11-C12-C13 167°; C11-C12-C13-O14 -79°; C12-C13-O14-H31 106° | 3.18
4: H17-N1-S2-O3 57°; N1-S2-C5-C6 -66°; C10-C11-C12-C13 167°; C11-C12-C13-O14 -76°; C12-C13-O14-H31 139°; hydrogen bond O14-H···O3 1.97 Å | 3.38
5: H17-N1-S2-O3 127°; N1-S2-C5-C6 87°; C10-C11-C12-C13 -70°; C11-C12-C13-O14 178°; C12-C13-O14-H31 57° | 4.02

## NS(=O)(=O)[C@@]12CC[C@@H](Cl)[C@@H](CCO)[C@H]1C[C@@H](/C=N/c1cccs1)C2

1: H25-N1-S2-O3 -155°; N1-S2-C5-C6 81°; C8-C10-C11-C12 -106°; C10-C11-C12-O13 179°; C11-C12-O13-H37 52°; S2 on C5 axial; C24 on C5 equatorial; Cl9 on C8 equatorial; C11 on C10 axial; C15 on C14 equatorial; hydrogen bond N1-H···N18 2.27 Å | 0.00
2: H25-N1-S2-O3 -29°; N1-S2-C5-C6 82°; C8-C10-C11-C12 -165°; C10-C11-C12-O13 -119°; C11-C12-O13-H37 36°; S2 on C5 axial; C24 on C5 equatorial; Cl9 on C8 equatorial; C11 on C10 axial; C15 on C14 equatorial; hydrogen bond N1-H···N18 2.16 Å; hydrogen bond O13-H···O3 1.91 Å | 0.43
3: H25-N1-S2-O3 99°; N1-S2-C5-C6 82°; C8-C10-C11-C12 -173°; C10-C11-C12-O13 47°; C11-C12-O13-H37 173°; S2 on C5 axial; C24 on C5 equatorial; Cl9 on C8 equatorial; C11 on C10 axial; C15 on C14 equatorial; hydrogen bond N1-H···N18 2.24 Å | 0.85
4: H25-N1-S2-O3 -9°; N1-S2-C5-C6 68°; C8-C10-C11-C12 -108°; C10-C11-C12-O13 -62°; C11-C12-O13-H37 -66°; S2 on C5 axial; C24 on C5 equatorial; Cl9 on C8 equatorial; C11 on C10 axial; C15 on C14 equatorial | 2.26
5: H25-N1-S2-O3 -96°; N1-S2-C5-C6 -178°; C8-C10-C11-C12 -108°; C10-C11-C12-O13 -64°; C11-C12-O13-H37 176°; S2 on C5 axial; C24 on C5 equatorial; Cl9 on C8 equatorial; C11 on C10 axial; C15 on C14 equatorial; hydrogen bond N1-H···N18 2.16 Å | 2.95

## NS(=O)(=O)[C@@]12CC[C@@H](Cl)[C@H](CCO)[C@H]1C[C@@H](/C=N\c1cccs1)C2

1: H25-N1-S2-O3 2°; N1-S2-C5-C6 58°; C8-C10-C11-C12 -63°; C10-C11-C12-O13 64°; C11-C12-O13-H37 48°; S2 on C5 axial; C24 on C5 equatorial; Cl9 on C8 equatorial; C11 on C10 equatorial; C15 on C14 equatorial | 0.00
2: H25-N1-S2-O3 4°; N1-S2-C5-C6 57°; C8-C10-C11-C12 -72°; C10-C11-C12-O13 62°; C11-C12-O13-H37 170°; S2 on C5 axial; C24 on C5 equatorial; Cl9 on C8 equatorial; C11 on C10 equatorial; C15 on C14 equatorial | 1.39
3: H25-N1-S2-O3 -1°; N1-S2-C5-C6 60°; C8-C10-C11-C12 -56°; C10-C11-C12-O13 -172°; C11-C12-O13-H37 -174°; S2 on C5 axial; C24 on C5 equatorial; Cl9 on C8 equatorial; C11 on C10 equatorial; C15 on C14 equatorial | 1.60
4: H25-N1-S2-O3 9°; N1-S2-C5-C6 165°; C8-C10-C11-C12 -63°; C10-C11-C12-O13 64°; C11-C12-O13-H37 48°; S2 on C5 axial; C24 on C5 equatorial; Cl9 on C8 equatorial; C11 on C10 equatorial; C15 on C14 equatorial | 1.96
5: H25-N1-S2-O3 1°; N1-S2-C5-C6 59°; C8-C10-C11-C12 154°; C10-C11-C12-O13 -66°; C11-C12-O13-H37 172°; S2 on C5 axial; C24 on C5 equatorial; Cl9 on C8 equatorial; C11 on C10 equatorial; C15 on C14 equatorial | 2.07